**Computed bond lengths and angles (gas phase, atoms numbered as in the SMILES, hydrogens last)**

CC[C@@H]1[C@H]2C=CC=C[C@H]21

bond,length (Å)
C1-C2,1.523
C2-C3,1.504
C3-C4,1.500
C4-C5,1.466
C5=C6,1.347
C6-C7,1.452
C7=C8,1.347
C8-C9,1.466
C9-C3,1.498
C9-C4,1.559

angle,value (degrees)
C1-C2-C3,112.1
C2-C3-C4,118.4
C2-C3-C9,119.3
C4-C3-C9,62.7
C3-C4-C5,120.2
C3-C4-C9,58.6
C5-C4-C9,116.1
C4-C5-C6,121.9
C5-C6-C7,121.3
C6-C7-C8,121.3
C7-C8-C9,121.9
C8-C9-C3,120.2
C8-C9-C4,116.1
C3-C9-C4,58.7

CC(C)(C)Cc1cccc(-c2ccc(F)cc2)c1

bond,length (Å)
C1-C2,1.526
C2-C3,1.527
C2-C4,1.527
C2-C5,1.544
C5-C6,1.504
C6:C7,1.395
C7:C8,1.390
C8:C9,1.389
C9:C10,1.397
C10-C11,1.479
C11:C12,1.397
C12:C13,1.389
C13:C14,1.382
C14-F15,1.344
C14:C16,1.382
C16:C17,1.389
C10:C18,1.396
C18:C6,1.394
C17:C11,1.397

angle,value (degrees)
C1-C2-C3,109.4
C1-C2-C4,109.3
C1-C2-C5,110.7
C3-C2-C4,109.1
C3-C2-C5,110.8
C4-C2-C5,107.5
C2-C5-C6,115.6
C5-C6-C7,121.0
C5-C6-C18,120.7
C7-C6-C18,118.3
C6-C7-C8,120.6
C7-C8-C9,120.3
C8-C9-C10,120.2
C9-C10-C11,121.0